# Enthalpies of homolysis, computed (isolated molecules, 298.15 K, ±2 kJ/mol)

## C1=CCC(C2CCC2)CC1

bond: radicals formed, enthalpy of homolysis (kJ/mol)
C-H: [CH]1C=CCC(C2CCC2)C1 + hydrogen atom ([H]), 351
C-H: [CH]1C=CCCC1C1CCC1 + hydrogen atom ([H]), 353
C-C: [CH]1CC=CCC1 + [CH]1CCC1, 377
C-H: C1=CC[C](C2CCC2)CC1 + hydrogen atom ([H]), 407
C-H: C1=CCC([C]2CCC2)CC1 + hydrogen atom ([H]), 413
C-H: [CH]1CC=CCC1C1CCC1 + hydrogen atom ([H]), 415
C-H: [CH]1CC(C2CC=CCC2)C1 + hydrogen atom ([H]), 418
C-H: [CH]1CCC1C1CC=CCC1 + hydrogen atom ([H]), 420
C-H: [C]1=CCCC(C2CCC2)C1 + hydrogen atom ([H]), 457
C-H: [C]1=CCC(C2CCC2)CC1 + hydrogen atom ([H]), 458

## C1=CCC(Cc2ccccc2)CC1

C-C: [CH]1CC=CCC1 + benzyl radical ([CH2]c1ccccc1), 323
C-H: [CH]1C=CCC(Cc2ccccc2)C1 + hydrogen atom ([H]), 351
C-H: [CH]1C=CCCC1Cc1ccccc1 + hydrogen atom ([H]), 353
C-H: [CH](c1ccccc1)C1CC=CCC1 + hydrogen atom ([H]), 370
C-H: C1=CC[C](Cc2ccccc2)CC1 + hydrogen atom ([H]), 407
C-H: [CH]1CC=CCC1Cc1ccccc1 + hydrogen atom ([H]), 415
C-C: [CH2]C1CC=CCC1 + phenyl radical ([c]1ccccc1), 432
C-H: [C]1=CCCC(Cc2ccccc2)C1 + hydrogen atom ([H]), 457
C-H: [C]1=CCC(Cc2ccccc2)CC1 + hydrogen atom ([H]), 458
C-H: [c]1ccccc1CC1CC=CCC1 + hydrogen atom ([H]), 470
C-H: [c]1cccc(CC2CC=CCC2)c1 + hydrogen atom ([H]), 470
C-H: [c]1ccc(CC2CC=CCC2)cc1 + hydrogen atom ([H]), 472